## Electron affinities of radicals (computed, isolated molecules, 298.15 K, from a machine-learned potential, ±0.02 eV)

| radical | anion | electron affinity (eV) |
| --- | --- | --- |
| COC1CCN([O])CC1 | COC1CCN([O-])CC1 | 0.667 |
| COC1CC[N]CC1 | COC1CC[N-]CC1 | 0.915 |
| CON1CC[C](C#N)CC1 | CON1CC[C-](C#N)CC1 | 1.456 |
| [CH2]C(=O)ON1CCC(OC)CC1 | [CH2-]C(=O)ON1CCC(OC)CC1 | 1.856 |
| COC1CCN(C[O])CC1 | COC1CCN(C[O-])CC1 | 2.170 |
| COC1CCN(C([O])=O)CC1 | COC1CCN(C(=O)[O-])CC1 | 3.364 |